Calculated positions (Å), relaxed positions (Å), forces (kJ/mol/Å, ±0.9) and work on the way back, half of force times distance (kJ/mol), a distorted molecule. Atoms in the order of the SMILES, hydrogens last

CC(=O)[C@@H]1C=C([S@](C)=O)C1

Positions:
C1 1.000 2.285 2.333
C2 0.304 0.950 2.077
O3 -0.457 0.501 2.874
C4 0.698 0.214 0.796
C5 0.011 0.813 -0.429
C6 -0.594 -0.425 -0.671
S7 -1.780 -0.803 -1.929
C8 -0.791 -2.051 -2.652
O9 -1.756 0.308 -2.882
C10 -0.019 -1.133 0.500
H11 0.898 2.916 1.431
H12 0.500 2.753 3.188
H13 2.087 2.178 2.531
H14 1.806 0.191 0.677
H15 0.023 1.751 -0.915
H16 -0.636 -2.910 -1.927
H17 -1.364 -2.506 -3.488
H18 0.150 -1.695 -3.038
H19 0.691 -1.918 0.257
H20 -0.685 -1.417 1.298

Relaxed positions:
C1 0.976 2.280 2.316
C2 0.330 0.940 2.085
O3 -0.459 0.460 2.867
C4 0.717 0.238 0.800
C5 0.009 0.783 -0.437
C6 -0.603 -0.384 -0.680
S7 -1.770 -0.787 -1.935
C8 -0.789 -2.110 -2.661
O9 -1.767 0.342 -2.891
C10 -0.006 -1.111 0.512
H11 0.892 2.903 1.425
H12 0.513 2.774 3.164
H13 2.041 2.139 2.511
H14 1.805 0.206 0.708
H15 -0.008 1.743 -0.929
H16 -0.616 -2.881 -1.911
H17 -1.367 -2.515 -3.487
H18 0.147 -1.686 -3.018
H19 0.659 -1.938 0.268
H20 -0.705 -1.397 1.293

Forces:
C1 -8.5 18.1 -43.8
C2 192.1 38.4 -60.3
O3 -120.3 -67.3 80.7
C4 67.2 74.7 14.0
C5 -102.6 -355.9 1.4
C6 13.9 288.5 -39.6
S7 19.1 -5.5 58.2
C8 -21.9 -279.3 -23.9
O9 -19.6 76.9 -35.8
C10 75.4 34.2 40.2
H11 7.6 -13.4 43.8
H12 25.1 -2.2 -24.7
H13 -66.5 -15.5 -9.9
H14 -60.4 -1.5 29.4
H15 -6.2 68.5 -35.6
H16 -5.1 104.9 -57.6
H17 23.0 44.5 39.4
H18 22.4 36.9 10.6
H19 -6.5 -24.1 1.2
H20 -28.1 -20.9 12.0

Work:
C1 0.4
C2 2.1
O3 1.2
C4 1.6
C5 5.4
C6 6.0
S7 -0.1
C8 8.3
O9 1.6
C10 1.1
H11 -0.1
H12 0.4
H13 1.9
H14 0.5
H15 0.1
H16 1.0
H17 -0.2
H18 0.2
H19 0.4
H20 0.0

Sum of the work: 31.9 kJ/mol. Energy above the relaxed shape: 32.6 kJ/mol